Calculated positions (bohr), displacements from the relaxed shape (bohr), forces (hartree/bohr, ±0.00018) and work on the way back, half of force times distance (hartree), distorted molecules. Atoms in the order of the SMILES, hydrogens last

**COc1ccc(C(=O)CCC(=O)B(O)O)cc1**

atom x y z dx dy dz Fx Fy Fz work
C1 4.586 6.163 6.653 -0.026 0.022 -0.119 -0.0060 0.0053 0.0772 0.0045
O2 1.923 6.259 6.431 -0.025 0.143 -0.081 -0.0063 -0.0111 -0.0132 0.0002
C3 0.909 4.525 4.787 -0.042 0.101 -0.087 0.0256 -0.0065 0.0115 0.0014
C4 -1.701 4.410 4.702 -0.015 -0.031 0.025 0.0158 0.0222 0.0047 0.0004
C5 -2.849 2.894 3.063 0.033 0.105 0.006 -0.0419 -0.0640 -0.0457 0.0042
C6 -1.516 1.017 1.601 -0.028 -0.061 0.007 -0.0453 0.0243 -0.0041 0.0001
C7 -3.087 -0.741 -0.313 -0.219 -0.091 -0.175 0.1782 0.0414 0.0808 0.0285
O8 -5.229 -0.620 -0.314 -0.071 -0.040 -0.011 -0.1277 -0.0049 -0.0200 -0.0047
C9 -1.235 -2.438 -1.593 0.104 0.059 0.117 -0.0577 -0.0457 -0.0494 0.0072
C10 -3.098 -4.269 -3.076 -0.073 -0.049 0.214 0.1057 0.0766 -0.1314 0.0198
C11 -1.396 -5.870 -4.947 0.026 -0.022 0.027 -0.0222 -0.0205 0.0471 -0.0006
O12 -1.147 -8.191 -4.629 0.033 -0.070 -0.025 -0.0023 0.0281 -0.0060 0.0009
B13 0.122 -4.691 -7.192 0.017 0.012 0.151 0.0129 0.0376 -0.0464 0.0032
O14 1.480 -6.285 -8.711 -0.020 0.035 0.025 -0.0035 -0.0052 0.0160 -0.0001
O15 -0.034 -2.063 -7.853 0.005 0.142 0.032 0.0061 -0.0459 0.0104 0.0031
C16 1.022 1.061 1.836 -0.111 -0.019 0.029 0.0502 -0.0072 -0.0041 0.0028
C17 2.317 2.805 3.410 -0.050 0.066 -0.025 0.0208 -0.0052 0.0003 0.0007
H18 5.000 7.676 8.217 -0.029 0.082 0.062 -0.0023 -0.0284 -0.0348 0.0022
H19 5.183 4.260 7.461 -0.125 -0.063 0.013 -0.0041 0.0230 -0.0136 0.0006
H20 5.467 6.584 4.928 -0.061 -0.024 -0.057 0.0159 0.0059 -0.0223 -0.0001
H21 -2.600 5.735 5.849 0.140 -0.035 0.035 -0.0216 0.0175 0.0156 0.0015
H22 -4.918 2.696 2.739 -0.002 -0.088 -0.145 0.0148 0.0130 0.0118 0.0014
H23 -0.104 -3.717 -0.484 0.042 -0.101 -0.033 0.0047 0.0096 0.0163 0.0007
H24 -0.090 -1.425 -2.962 -0.019 -0.017 -0.039 0.0017 0.0033 0.0021 0.0001
H25 -4.067 -5.427 -2.085 0.117 -0.014 -0.004 -0.0688 -0.0742 0.0744 0.0037
H26 -4.242 -3.100 -4.441 0.026 -0.052 0.005 0.0040 -0.0100 0.0213 -0.0004
H27 1.473 -8.031 -8.059 0.132 -0.038 -0.030 -0.0040 0.0208 -0.0045 0.0006
H28 0.931 -1.713 -9.375 0.001 0.041 -0.023 -0.0049 -0.0039 0.0089 0.0002
H29 2.229 -0.252 0.770 -0.032 -0.041 0.072 -0.0068 0.0056 0.0056 -0.0002
H30 4.441 2.746 3.630 0.040 0.051 0.073 -0.0310 -0.0016 -0.0084 0.0010

Sum of the work: 0.0827 hartree. Energy above the relaxed shape: 0.0821 hartree

**O=C[C@@H](CO)C1CCC1**

atom x y z dx dy dz Fx Fy Fz work
O1 -1.181 0.291 -5.795 -0.037 0.017 0.009 0.0177 0.0000 0.0166 0.0003
C2 0.257 0.714 -4.016 0.029 -0.045 0.021 -0.0501 0.0078 -0.0132 0.0010
C3 -0.688 1.288 -1.397 -0.003 0.009 -0.003 -0.0034 -0.0265 0.0011 0.0001
C4 -3.552 1.405 -1.264 0.004 -0.003 0.008 0.0016 -0.0190 0.0219 -0.0001
O5 -4.723 -0.939 -1.905 -0.013 -0.027 0.021 0.0049 0.0073 0.0012 0.0001
C6 0.415 -0.680 0.424 0.001 0.014 0.033 -0.0049 -0.0160 -0.0295 0.0006
C7 0.133 -0.312 3.207 0.015 -0.043 -0.057 -0.0215 0.0321 0.0337 0.0018
C8 2.745 -1.396 3.586 -0.038 0.017 -0.021 0.0260 -0.0032 0.0157 0.0007
C9 3.293 -0.748 0.810 -0.014 0.071 0.010 0.0015 -0.0486 -0.0127 0.0018
H10 2.231 0.822 -4.313 -0.066 0.028 -0.007 0.0289 -0.0028 -0.0047 0.0010
H11 0.071 3.076 -0.830 -0.028 -0.045 0.017 0.0071 0.0159 0.0030 0.0004
H12 -4.091 1.812 0.714 0.049 -0.018 0.057 0.0009 -0.0014 -0.0102 0.0003
H13 -4.235 2.875 -2.440 -0.003 -0.058 0.049 -0.0082 0.0165 -0.0124 0.0008
H14 -4.339 -1.163 -3.667 0.011 0.006 0.021 -0.0010 -0.0019 -0.0010 0.0000
H15 -0.233 -2.630 -0.077 0.088 -0.076 0.033 0.0025 0.0164 0.0005 0.0005
H16 -1.454 -1.230 4.189 0.010 -0.054 -0.020 0.0047 0.0061 -0.0040 0.0001
H17 0.143 1.786 3.649 0.031 0.041 -0.057 -0.0028 -0.0222 -0.0023 0.0004
H18 4.051 -0.584 5.002 0.034 -0.016 -0.014 -0.0106 -0.0007 -0.0056 0.0001
H19 2.673 -3.418 3.968 -0.010 0.025 0.038 0.0003 -0.0009 -0.0053 0.0001
H20 4.339 -2.180 -0.335 -0.050 -0.002 -0.037 -0.0057 0.0125 0.0092 0.0000
H21 4.153 1.020 0.591 -0.002 -0.029 0.002 0.0121 0.0285 -0.0019 0.0004

Sum of the work: 0.0105 hartree. Energy above the relaxed shape: 0.0103 hartree